Geometry and vibrations, calculated (gas phase, Å, at the energy minimum)

O=C(O)C/C(O)=C/C(=O)CCCl, C7H9ClO4

21
C7H9ClO4
C 1.393 2.765 -1.385
H -0.126 1.028 1.715
H 1.962 4.274 -2.323
O 0.232 2.979 -1.592
H 2.381 0.896 -1.372
C -2.292 -2.723 1.202
Cl -2.971 -4.267 0.614
C 0.349 -0.297 -0.167
H 2.762 1.921 0.009
H -0.473 -2.924 0.068
C 0.909 0.892 0.176
H -1.845 -2.918 2.171
H -1.735 -2.048 -0.765
C -0.672 -0.891 0.665
O -1.057 -0.358 1.714
C -1.276 -2.199 0.214
O 2.385 3.557 -1.833
O 0.580 1.561 1.269
C 1.955 1.578 -0.637
H 0.658 -0.791 -1.074
H -3.119 -2.034 1.330

Vibrational wavenumbers, cm⁻¹: 25, 32, 50, 72, 89, 109, 144, 211, 234, 262, 341, 392, 401, 525, 540, 565, 606, 662, 686, 756, 775, 800, 814, 900, 929, 945, 957, 982, 1021, 1085, 1146, 1159, 1163, 1204, 1223, 1287, 1308, 1318, 1379, 1405, 1426, 1458, 1467, 1478, 1501, 1656, 1703, 1830, 3049, 3078, 3090, 3113, 3131, 3176, 3221, 3244, 3769
Zero-point energy: 99.9 kcal/mol
Entropy at 298.15 K (vibrations below 60 cm^-1 counted as 60): 479.0 J/(mol K)
Rotational constants (GHz): 2.542, 0.244, 0.236

O=C(O)C/C(O)=C\C(=O)CCCl, C7H9ClO4

21
C7H9ClO4
O 3.276 0.901 2.299
C 2.288 0.010 2.409
H -1.981 1.875 -2.667
H 3.927 0.686 2.980
H 0.844 -1.678 2.783
C -0.767 0.151 -0.855
H 1.619 0.564 0.466
Cl -2.919 0.493 -4.320
C -1.764 -0.154 -1.956
H 0.686 1.197 1.761
H -0.755 0.940 -3.521
H -2.762 -0.216 -1.517
H -1.393 -1.671 0.175
C -0.703 -0.839 0.211
H -1.549 -1.143 -2.366
C 1.189 0.286 1.425
C -1.729 0.891 -3.046
O 0.100 -1.779 2.160
C 0.168 -0.808 1.244
O 2.312 -0.877 3.235
O -0.088 1.170 -0.900

Vibrational wavenumbers, cm⁻¹: 10, 48, 50, 69, 75, 108, 159, 178, 237, 294, 335, 389, 410, 455, 547, 562, 588, 671, 682, 713, 756, 788, 803, 855, 862, 947, 957, 968, 1018, 1076, 1123, 1154, 1182, 1225, 1264, 1287, 1307, 1326, 1341, 1389, 1423, 1447, 1468, 1495, 1500, 1660, 1729, 1788, 3047, 3057, 3088, 3113, 3132, 3176, 3192, 3526, 3760
Zero-point energy: 99.8 kcal/mol
Entropy at 298.15 K (vibrations below 60 cm^-1 counted as 60): 482.0 J/(mol K)
Rotational constants (GHz): 2.456, 0.251, 0.230

O=C(O)C/C(O)=C\C(=O)COC(F)(F)F, C7H7F3O5

22
C7H7F3O5
H -1.063 -0.761 2.089
H -0.897 -1.505 -2.452
C -0.013 0.870 1.188
O -0.109 1.458 4.054
O 0.070 2.150 1.546
F 1.361 -0.576 -4.522
C -0.175 0.306 3.680
H -0.292 -0.332 5.426
C 0.282 0.131 -4.169
C -0.156 -0.180 2.261
H 0.870 -1.645 -2.351
O -0.281 -0.711 4.537
O 0.154 0.242 -2.842
C 0.017 -1.000 -2.144
O -0.173 -1.793 0.035
C 0.033 0.571 -0.133
F -0.770 -0.469 -4.737
H 0.025 2.213 2.519
H 0.636 -0.922 2.162
H 0.136 1.388 -0.828
C -0.050 -0.779 -0.642
F 0.395 1.344 -4.678

Vibrational wavenumbers, cm⁻¹: 13, 15, 49, 57, 69, 107, 126, 142, 171, 191, 276, 372, 383, 396, 437, 452, 460, 542, 572, 604, 607, 632, 653, 672, 694, 722, 782, 850, 866, 906, 952, 956, 980, 1021, 1109, 1170, 1186, 1196, 1231, 1271, 1278, 1285, 1314, 1336, 1367, 1406, 1415, 1451, 1492, 1504, 1647, 1723, 1789, 3071, 3079, 3104, 3130, 3232, 3502, 3762
Zero-point energy: 94.0 kcal/mol
Entropy at 298.15 K (vibrations below 60 cm^-1 counted as 60): 515.2 J/(mol K)
Rotational constants (GHz): 1.688, 0.200, 0.185

O=C(O)C/C(O)=C\C(=O)COc1ccccc1, C12H12O5

29
C12H12O5
H 0.881 1.867 0.541
C 0.391 1.648 -1.906
O -3.734 -2.599 1.127
C -0.818 1.017 -1.220
O -1.772 -2.473 -0.604
O -1.680 1.769 -0.780
H 4.170 0.001 2.543
H 0.567 2.625 -1.455
H -0.082 -0.981 -1.688
H -5.068 -1.320 2.427
C 3.317 -0.138 -0.736
C 2.487 0.992 1.657
O 1.554 0.848 -1.906
H -2.566 0.347 0.805
H 2.156 1.437 2.585
H 0.137 1.794 -2.955
H 3.621 -0.566 -1.681
H -3.638 -0.020 -0.480
C 2.183 0.673 -0.705
C 1.759 1.241 0.493
O -4.560 -0.683 1.907
C 3.616 0.189 1.635
C -0.866 -0.431 -1.188
H -2.469 -2.841 -0.029
C -3.754 -1.387 1.110
C -2.945 -0.489 0.222
C -1.821 -1.140 -0.545
H 4.906 -1.004 0.396
C 4.027 -0.375 0.428

Vibrational wavenumbers, cm⁻¹: 10, 27, 36, 54, 60, 102, 122, 149, 188, 258, 271, 278, 370, 383, 396, 420, 452, 494, 519, 537, 573, 588, 593, 625, 659, 674, 704, 719, 764, 767, 802, 837, 851, 866, 904, 949, 956, 969, 980, 997, 1014, 1022, 1046, 1100, 1110, 1162, 1171, 1183, 1198, 1227, 1256, 1284, 1290, 1331, 1333, 1358, 1362, 1378, 1417, 1447, 1485, 1493, 1497, 1534, 1638, 1650, 1655, 1727, 1789, 3056, 3064, 3113, 3121, 3184, 3191, 3204, 3210, 3212, 3215, 3523, 3761
Zero-point energy: 141.4 kcal/mol
Entropy at 298.15 K (vibrations below 60 cm^-1 counted as 60): 530.0 J/(mol K)
Rotational constants (GHz): 0.772, 0.236, 0.218

O=C(O)C/C(O)=C/C(=O)Cc1ccc(Cl)cc1, C12H11ClO4

28
C12H11ClO4
C 0.610 2.129 -1.333
C 1.729 -0.023 -2.693
O -0.073 -3.347 1.217
C 1.954 2.160 -1.680
C 0.247 -2.565 2.072
C -1.635 1.007 -1.229
O 1.528 -2.289 2.373
H -2.143 1.933 -1.490
H -2.149 0.177 -1.717
H -0.220 -1.420 3.823
C -1.757 0.829 0.270
H -1.545 -2.408 3.191
O -2.319 1.695 0.951
H -0.222 -0.895 -2.597
C 2.502 1.079 -2.358
H 2.573 3.009 -1.431
H 0.178 2.967 -0.801
O -1.833 0.289 3.025
H 2.172 -0.852 -3.224
H -0.715 -1.097 0.220
C -0.709 -1.766 2.915
H -2.172 1.030 2.457
H 2.071 -2.818 1.775
Cl 4.178 1.109 -2.792
C -0.190 1.033 -1.657
C 0.384 -0.037 -2.337
C -1.254 -0.566 2.195
C -1.187 -0.364 0.854

Vibrational wavenumbers, cm⁻¹: 6, 20, 27, 32, 39, 85, 116, 149, 160, 218, 252, 302, 354, 372, 383, 407, 414, 425, 463, 507, 559, 577, 624, 642, 643, 678, 708, 753, 776, 801, 828, 843, 866, 917, 934, 944, 958, 965, 970, 982, 984, 1036, 1116, 1120, 1147, 1160, 1198, 1202, 1224, 1244, 1265, 1305, 1313, 1318, 1340, 1394, 1422, 1439, 1473, 1475, 1477, 1531, 1621, 1646, 1653, 1696, 1820, 3056, 3077, 3122, 3139, 3179, 3180, 3192, 3212, 3213, 3231, 3764
Zero-point energy: 132.5 kcal/mol
Entropy at 298.15 K (vibrations below 60 cm^-1 counted as 60): 539.3 J/(mol K)
Rotational constants (GHz): 0.560, 0.235, 0.188